Bond dissociation enthalpy by substituent, calculated (isolated molecules, 298.15 K, from a machine-learned potential, ±0.5 kcal/mol)

substituent: molecule; product; bond dissociation enthalpy (kcal/mol)
- tert-butyl: C=CCNC(=O)NCC(C)(C)C; C=CCNC(=O)[N]CC(C)(C)C + [H]; 101.5
- cyano: C=CCNC(=O)NCC#N; C=CCNC(=O)[N]CC#N + [H]; 102.5
- chloro: C=CCNC(=O)NCCl; C=CCNC(=O)[N]CCl + [H]; 105.3
- formyl: C=CCNC(=O)NCC=O; C=CCNC(=O)[N]CC=O + [H]; 104.2
- bromo: C=CCNC(=O)NCBr; C=CCNC(=O)[N]CBr + [H]; 103.8
- acetamido: C=CCNC(=O)NCNC(C)=O; C=CCNC(=O)[N]CNC(C)=O + [H]; 106.1
- dimethylamino: C=CCNC(=O)NCN(C)C; C=CCNC(=O)[N]CN(C)C + [H]; 104.7
- H: C=CCNC(=O)NC; C=CCNC(=O)[N]C + [H]; 101.3

- carboxy: CCCCCC(=O)O; CCC[CH]CC(=O)O + [H]; 99.2
- methyl: CCCCCC (hexane); CC[CH]CCC + [H]; 98.9
- vinyl: C=CCCCCC; C=CC[CH]CCC + [H]; 99.2
- tert-butyl: CCCCCC(C)(C)C; CCC[CH]CC(C)(C)C + [H]; 98.2
- methylsulfonyl: CCCCCS(C)(=O)=O; CCC[CH]CS(C)(=O)=O + [H]; 97.8
- cyclopropyl: CCCCCC1CC1; CCC[CH]CC1CC1 + [H]; 99.1
- nitro: CCCCC[N+](=O)[O-]; CCC[CH]C[N+](=O)[O-] + [H]; 99.6
- cyano: CCCCCC#N; CCC[CH]CC#N + [H]; 100.3